Torsional profiles, calculated (isolated molecules, the rest relaxed at each angle, atoms numbered as in the SMILES, hydrogens last, from a machine-learned potential, ±0.4 kJ/mol):

c1ccc(On2cccc2)cc1

C3-C4-O5-N6 angle (degrees): energy (kJ/mol)
0: 0.0
30: 3.9
60: 12.3
90: 17.7
120: 13.0
150: 4.4
180: 0.0
210: 4.4
240: 13.0
270: 17.7
300: 12.3
330: 3.9

Br/C=C/c1ccccc1

C2-C3-C4-C5 angle (degrees): energy (kJ/mol)
0: 0.0
30: 0.6
60: 7.2
90: 13.1
120: 7.1
150: 0.7
180: 0.0
210: 0.7
240: 7.1
270: 13.1
300: 7.2
330: 0.6

C=C[C@@H]1CS1

C1-C2-C3-C4 angle (degrees): energy (kJ/mol)
0: 10.3
30: 11.7
60: 8.3
90: 6.5
120: 12.1
150: 16.8
180: 6.2
210: 0.0
240: 5.3
270: 15.6
300: 13.9
330: 8.2